Computed effects of one substituent (gas phase, 298.15 K, ±0.5 kcal/mol)

**Bond dissociation enthalpy**

substituent: molecule | product | bond dissociation enthalpy (kcal/mol)
- methoxy: COCC(C)OC(=O)COC(F)(F)F | COCC(C)[O] + O=[C]COC(F)(F)F | 100.2
- chloro: CC(CCl)OC(=O)COC(F)(F)F | CC([O])CCl + O=[C]COC(F)(F)F | 100.8
- 2-hydroxyethyl: CC(CCCO)OC(=O)COC(F)(F)F | CC([O])CCCO + O=[C]COC(F)(F)F | 100.8
- mercapto: CC(CS)OC(=O)COC(F)(F)F | CC([O])CS + O=[C]COC(F)(F)F | 100.8
- H: CC(C)OC(=O)COC(F)(F)F | CC(C)[O] + O=[C]COC(F)(F)F | 101.8
- trimethylsilyl: CC(C[Si](C)(C)C)OC(=O)COC(F)(F)F | CC([O])C[Si](C)(C)C + O=[C]COC(F)(F)F | 101.9

substituent: molecule | product | bond dissociation enthalpy (kcal/mol)
- hydroxy: O=[N+]([O-])c1cccc2cc(O)[nH]c12 | O=[N+]([O-])c1c[c]cc2cc(O)[nH]c12 + [H] | 113.7
- aminomethyl: NCc1cc2cccc([N+](=O)[O-])c2[nH]1 | NCc1cc2c[c]cc([N+](=O)[O-])c2[nH]1 + [H] | 113.7
- methylthio: CSc1cc2cccc([N+](=O)[O-])c2[nH]1 | CSc1cc2c[c]cc([N+](=O)[O-])c2[nH]1 + [H] | 113.8
- cyclopropyl: O=[N+]([O-])c1cccc2cc(C3CC3)[nH]c12 | O=[N+]([O-])c1c[c]cc2cc(C3CC3)[nH]c12 + [H] | 113.8
- vinyl: C=Cc1cc2cccc([N+](=O)[O-])c2[nH]1 | C=Cc1cc2c[c]cc([N+](=O)[O-])c2[nH]1 + [H] | 113.9
- fluoro: O=[N+]([O-])c1cccc2cc(F)[nH]c12 | O=[N+]([O-])c1c[c]cc2cc(F)[nH]c12 + [H] | 113.9
- mercapto: O=[N+]([O-])c1cccc2cc(S)[nH]c12 | O=[N+]([O-])c1c[c]cc2cc(S)[nH]c12 + [H] | 113.9
- cyano: N#Cc1cc2cccc([N+](=O)[O-])c2[nH]1 | N#Cc1cc2c[c]cc([N+](=O)[O-])c2[nH]1 + [H] | 114.2

**Proton affinity**

substituent: molecule | product | proton affinity (kcal/mol)
- difluoromethyl: O=C(O)Cc1nccc(C(F)F)n1 | O=C(O)Cc1nccc(C(F)F)[nH+]1 | 216.7
- cyanomethyl: N#CCc1ccnc(CC(=O)O)n1 | N#CCc1ccnc(CC(=O)O)[nH+]1 | 217.2
- bromo: O=C(O)Cc1nccc(Br)n1 | O=C(O)Cc1nccc(Br)[nH+]1 | 218.2
- methoxy: COc1ccnc(CC(=O)O)n1 | COc1ccnc(CC(=O)O)[nH+]1 | 222.5
- 2-oxopropyl: CC(=O)Cc1ccnc(CC(=O)O)n1 | CC(=O)Cc1ccnc(CC(=O)O)[nH+]1 | 228.0
- aminomethyl: NCc1ccnc(CC(=O)O)n1 | NCc1ccnc(CC(=O)O)[nH+]1 | 231.5
- 4-aminophenyl: Nc1ccc(-c2ccnc(CC(=O)O)n2)cc1 | Nc1ccc(-c2ccnc(CC(=O)O)[nH+]2)cc1 | 234.7